## Torsional profiles of C=CCC1=NNCC1 (computed, isolated molecules, the rest relaxed at each angle, atoms numbered as in the SMILES, hydrogens last, ±0.4 kJ/mol)

{"c1_c2_c3_c4_angle_degrees": 0, "energy_kj_per_mol": 3.2}
{"c1_c2_c3_c4_angle_degrees": 15, "energy_kj_per_mol": 2.0}
{"c1_c2_c3_c4_angle_degrees": 30, "energy_kj_per_mol": 3.2}
{"c1_c2_c3_c4_angle_degrees": 45, "energy_kj_per_mol": 5.7}
{"c1_c2_c3_c4_angle_degrees": 60, "energy_kj_per_mol": 7.5}
{"c1_c2_c3_c4_angle_degrees": 75, "energy_kj_per_mol": 7.2}
{"c1_c2_c3_c4_angle_degrees": 90, "energy_kj_per_mol": 2.9}
{"c1_c2_c3_c4_angle_degrees": 105, "energy_kj_per_mol": 0.5}
{"c1_c2_c3_c4_angle_degrees": 120, "energy_kj_per_mol": 0.0}
{"c1_c2_c3_c4_angle_degrees": 135, "energy_kj_per_mol": 1.5}
{"c1_c2_c3_c4_angle_degrees": 150, "energy_kj_per_mol": 4.7}
{"c1_c2_c3_c4_angle_degrees": 165, "energy_kj_per_mol": 8.4}
{"c1_c2_c3_c4_angle_degrees": 180, "energy_kj_per_mol": 10.6}
{"c1_c2_c3_c4_angle_degrees": 195, "energy_kj_per_mol": 8.4}
{"c1_c2_c3_c4_angle_degrees": 210, "energy_kj_per_mol": 4.7}
{"c1_c2_c3_c4_angle_degrees": 225, "energy_kj_per_mol": 1.5}
{"c1_c2_c3_c4_angle_degrees": 240, "energy_kj_per_mol": 0.0}
{"c1_c2_c3_c4_angle_degrees": 255, "energy_kj_per_mol": 0.5}
{"c1_c2_c3_c4_angle_degrees": 270, "energy_kj_per_mol": 2.9}
{"c1_c2_c3_c4_angle_degrees": 285, "energy_kj_per_mol": 7.2}
{"c1_c2_c3_c4_angle_degrees": 300, "energy_kj_per_mol": 7.5}
{"c1_c2_c3_c4_angle_degrees": 315, "energy_kj_per_mol": 5.7}
{"c1_c2_c3_c4_angle_degrees": 330, "energy_kj_per_mol": 3.2}
{"c1_c2_c3_c4_angle_degrees": 345, "energy_kj_per_mol": 2.0}